## Bond dissociation enthalpy by substituent, calculated (isolated molecules, 298.15 K, from a machine-learned potential, ±2 kJ/mol)

substituent,molecule,product,bond dissociation enthalpy (kJ/mol)
methoxy,COC(NC(=O)c1ccccc1)C(C)C,COC(NC(=O)c1[c]cccc1)C(C)C + [H],463
amino,CC(C)C(N)NC(=O)c1ccccc1,CC(C)C(N)NC(=O)c1[c]cccc1 + [H],463
trifluoromethyl,CC(C)C(NC(=O)c1ccccc1)C(F)(F)F,CC(C)C(NC(=O)c1[c]cccc1)C(F)(F)F + [H],464
carboxy,CC(C)C(NC(=O)c1ccccc1)C(=O)O,CC(C)C(NC(=O)c1[c]cccc1)C(=O)O + [H],464
cyano,CC(C)C(C#N)NC(=O)c1ccccc1,CC(C)C(C#N)NC(=O)c1[c]cccc1 + [H],464
hydroxy,CC(C)C(O)NC(=O)c1ccccc1,CC(C)C(O)NC(=O)c1[c]cccc1 + [H],464
formyl,CC(C)C(C=O)NC(=O)c1ccccc1,CC(C)C(C=O)NC(=O)c1[c]cccc1 + [H],465
acetyl,CC(=O)C(NC(=O)c1ccccc1)C(C)C,CC(=O)C(NC(=O)c1[c]cccc1)C(C)C + [H],466